**Computed binding of pairs of molecules (isolated molecules, best geometry found, against the relaxed molecules far apart, ±0.4 kJ/mol)**

pair: binding energy (kJ/mol)
CC(=O)C[SiH3] with CCl: 20
C[C@@H](C=O)N=O with CC#N: 23
NN1CC1 with CCl: 19
NC(=O)/C=C/Br with O=c1cccc[nH]1: 76
[C-]#N with COC=O: 50
BCCC with Br: 12